Enthalpies of isomers (calculated, gas phase, 298.15 K):

C11H11BrO (±0.2 kcal/mol):

{"isomer": "CC(=O)C/C=C/c1cccc(Br)c1", "enthalpy_above_the_lowest_of_these_kcal_per_mol": 0.0}
{"isomer": "CC(=O)C/C=C\\c1cccc(Br)c1", "enthalpy_above_the_lowest_of_these_kcal_per_mol": 1.5}

C12H16N4O4 (±0.3 kcal/mol):

{"isomer": "O=C(O)[C@@]1(COc2cnccn2)NCCC[C@@H]1/C=N/O", "enthalpy_above_the_lowest_of_these_kcal_per_mol": 0.0}
{"isomer": "O=C(O)[C@@]1(COc2cnccn2)NCCC[C@H]1/C=N/O", "enthalpy_above_the_lowest_of_these_kcal_per_mol": 0.1}
{"isomer": "O=C(O)[C@@]1(COc2cnccn2)NCCC[C@@H]1/C=N\\O", "enthalpy_above_the_lowest_of_these_kcal_per_mol": 0.2}
{"isomer": "O=C(O)[C@@]1(COc2cnccn2)NCCC[C@H]1/C=N\\O", "enthalpy_above_the_lowest_of_these_kcal_per_mol": 0.3}

C11H7N9O2 (±0.9 kcal/mol):

{"isomer": "N#CNc1cnc(N(O)/C=N/c2cnnc3nccnc23)o1", "enthalpy_above_the_lowest_of_these_kcal_per_mol": 0.0}
{"isomer": "N#Cn1nnnc1C#Cc1cnnnc1CC(=O)CC(N)=O", "enthalpy_above_the_lowest_of_these_kcal_per_mol": 18.8}